## Conformers of CC(=O)N[C@@H](Cl)[C@@](C)(F)C1COCOC1, computed (isolated molecules, atoms numbered as in the SMILES, hydrogens last, from a machine-learned potential, ±0.4 kJ/mol)

| conformer | shape | energy above the lowest (kJ/mol) |
| --- | --- | --- |
| 1 | C1-C2-N4-C5 -175°; C2-N4-C5-Cl6 102°; N4-C5-C7-C8 -177°; C5-C7-C10-C11 56°; C7 on C10 equatorial | 0.00 |
| 2 | C1-C2-N4-C5 -178°; C2-N4-C5-Cl6 100°; N4-C5-C7-C8 -55°; C5-C7-C10-C11 -46°; C7 on C10 equatorial | 5.38 |
| 3 | C1-C2-N4-C5 -176°; C2-N4-C5-Cl6 106°; N4-C5-C7-C8 -167°; C5-C7-C10-C11 -71°; C7 on C10 equatorial | 6.28 |
| 4 | C1-C2-N4-C5 -170°; C2-N4-C5-Cl6 92°; N4-C5-C7-C8 -158°; C5-C7-C10-C11 -162°; C7 on C10 equatorial | 7.47 |
| 5 | C1-C2-N4-C5 17°; C2-N4-C5-Cl6 76°; N4-C5-C7-C8 -177°; C5-C7-C10-C11 55°; C7 on C10 axial | 8.83 |